Calculated positions (Å) and forces (eV/Å, ±0.009), one bond to hydrogen stretched or pressed. Atoms in the order of the SMILES, hydrogens last

| molecule | bond | relaxed length (Å) | length (Å) | force on H, away from its neighbour (eV/Å) | energy above the relaxed shape (eV) |
| --- | --- | --- | --- | --- | --- |
| N#CCCC(N)=C=O | C3–H10 | 1.09 | 1.21 | -2.66 | 0.16 |
| C[C@H](O)[C@H](O)CO | O5–H14 | 0.96 | 1.26 | -5.49 | 1.10 |
| O=[N+]([O-])c1ccc([C@H]2N[C@@H]2OC(F)(F)F)cc1 | N9–H21 | 1.02 | 1.12 | -3.19 | 0.18 |
| c1ccc(CCOCC2CCC2)cc1 | C13–H31 | 1.08 | 1.30 | -4.12 | 0.55 |

N#CCCC(N)=C=O

| atom | x (Å) | y (Å) | z (Å) | Fx (eV/Å) | Fy (eV/Å) | Fz (eV/Å) |
| --- | --- | --- | --- | --- | --- | --- |
| N1 | 2.50 | 1.59 | 0.38 | 0.03 | 0.00 | -0.02 |
| C2 | 1.55 | 1.12 | 0.86 | -0.14 | 0.03 | 0.03 |
| C3 | 0.36 | 0.50 | 1.43 | -1.76 | 1.58 | -0.12 |
| C4 | -0.04 | -0.77 | 0.68 | -0.08 | 0.07 | 0.01 |
| C5 | -0.42 | -0.48 | -0.74 | 0.02 | -0.02 | -0.05 |
| N6 | -1.49 | 0.44 | -0.99 | 0.02 | 0.01 | -0.01 |
| C7 | 0.25 | -1.01 | -1.75 | -0.03 | 0.03 | 0.04 |
| O8 | 0.83 | -1.46 | -2.66 | 0.00 | 0.00 | 0.00 |
| H9 | 0.55 | 0.29 | 2.48 | -0.07 | 0.06 | -0.02 |
| H10 | -0.54 | 1.30 | 1.37 | 2.00 | -1.75 | 0.12 |
| H11 | -0.90 | -1.21 | 1.20 | 0.01 | 0.00 | -0.01 |
| H12 | 0.77 | -1.49 | 0.71 | 0.02 | 0.01 | 0.01 |
| H13 | -1.21 | 1.24 | -1.54 | 0.00 | -0.01 | 0.01 |
| H14 | -2.29 | 0.01 | -1.43 | -0.01 | -0.01 | -0.01 |

C[C@H](O)[C@H](O)CO

| atom | x (Å) | y (Å) | z (Å) | Fx (eV/Å) | Fy (eV/Å) | Fz (eV/Å) |
| --- | --- | --- | --- | --- | --- | --- |
| C1 | -1.31 | 0.85 | -1.02 | -0.06 | -0.04 | 0.04 |
| C2 | -0.55 | -0.44 | -0.79 | 0.00 | 0.10 | -0.12 |
| O3 | -1.24 | -1.29 | 0.13 | -0.01 | -0.14 | -0.05 |
| C4 | 0.89 | -0.23 | -0.33 | -0.11 | -0.38 | 0.16 |
| O5 | 1.46 | -1.49 | 0.00 | -3.75 | -3.29 | 1.01 |
| C6 | 1.03 | 0.69 | 0.87 | 0.01 | 0.00 | 0.01 |
| O7 | 0.31 | 0.21 | 2.00 | -0.04 | 0.00 | 0.03 |
| H8 | -0.77 | 1.51 | -1.69 | 0.01 | -0.02 | 0.01 |
| H9 | -1.48 | 1.38 | -0.07 | 0.00 | 0.01 | 0.00 |
| H10 | -2.29 | 0.63 | -1.45 | 0.00 | 0.02 | -0.01 |
| H11 | -0.52 | -1.01 | -1.72 | 0.02 | 0.00 | 0.02 |
| H12 | -1.21 | -0.84 | 0.98 | 0.02 | 0.04 | 0.08 |
| H13 | 1.46 | 0.19 | -1.15 | 0.00 | -0.02 | -0.04 |
| H14 | 0.49 | -2.25 | 0.24 | 3.92 | 3.71 | -1.11 |
| H15 | 2.09 | 0.79 | 1.11 | -0.01 | 0.00 | -0.01 |
| H16 | 0.64 | 1.68 | 0.65 | 0.00 | 0.02 | 0.01 |
| H17 | 0.77 | -0.58 | 2.30 | 0.01 | 0.00 | -0.04 |

O=[N+]([O-])c1ccc([C@H]2N[C@@H]2OC(F)(F)F)cc1

| atom | x (Å) | y (Å) | z (Å) | Fx (eV/Å) | Fy (eV/Å) | Fz (eV/Å) |
| --- | --- | --- | --- | --- | --- | --- |
| O1 | -0.46 | 2.68 | 4.25 | -0.01 | -0.01 | -0.01 |
| N2 | -1.31 | 2.09 | 3.60 | 0.06 | 0.02 | -0.01 |
| O3 | -2.46 | 1.91 | 3.95 | -0.05 | -0.01 | 0.01 |
| C4 | -0.90 | 1.55 | 2.29 | 0.01 | 0.02 | 0.03 |
| C5 | -1.84 | 0.85 | 1.54 | -0.03 | -0.01 | 0.00 |
| C6 | -1.45 | 0.35 | 0.31 | 0.00 | -0.02 | -0.03 |
| C7 | -0.15 | 0.55 | -0.16 | 0.04 | 0.04 | 0.01 |
| C8 | 0.25 | -0.03 | -1.47 | -0.08 | -0.03 | -0.08 |
| N9 | 1.57 | 0.36 | -2.01 | 0.01 | 0.30 | -3.03 |
| C10 | 1.38 | -0.99 | -1.58 | -0.01 | -0.02 | -0.12 |
| O11 | 1.33 | -1.94 | -2.62 | -0.01 | -0.03 | 0.04 |
| C12 | 0.69 | -3.09 | -2.31 | -0.03 | 0.00 | -0.05 |
| F13 | -0.61 | -2.90 | -2.09 | 0.02 | -0.01 | 0.01 |
| F14 | 1.19 | -3.67 | -1.22 | 0.01 | -0.01 | 0.01 |
| F15 | 0.83 | -3.92 | -3.33 | 0.00 | 0.01 | 0.02 |
| C16 | 0.77 | 1.27 | 0.61 | -0.05 | -0.02 | 0.01 |
| C17 | 0.39 | 1.77 | 1.85 | 0.01 | -0.01 | -0.02 |
| H18 | -2.83 | 0.71 | 1.92 | 0.01 | 0.01 | 0.00 |
| H19 | -2.15 | -0.20 | -0.30 | 0.00 | 0.01 | 0.01 |
| H20 | -0.55 | -0.20 | -2.18 | -0.01 | -0.01 | 0.02 |
| H21 | 1.53 | 0.41 | -3.13 | 0.07 | -0.24 | 3.18 |
| H22 | 1.94 | -1.31 | -0.71 | 0.02 | 0.01 | -0.01 |
| H23 | 1.76 | 1.43 | 0.23 | 0.02 | 0.01 | 0.00 |
| H24 | 1.08 | 2.33 | 2.46 | 0.00 | 0.01 | 0.01 |

c1ccc(CCOCC2CCC2)cc1

| atom | x (Å) | y (Å) | z (Å) | Fx (eV/Å) | Fy (eV/Å) | Fz (eV/Å) |
| --- | --- | --- | --- | --- | --- | --- |
| C1 | 2.33 | 3.09 | -0.04 | -0.06 | -0.02 | -0.03 |
| C2 | 1.07 | 2.73 | -0.50 | -0.01 | 0.01 | -0.01 |
| C3 | 0.23 | 1.96 | 0.29 | 0.08 | 0.05 | -0.02 |
| C4 | 0.64 | 1.53 | 1.56 | 0.00 | -0.12 | 0.27 |
| C5 | -0.25 | 0.65 | 2.40 | -0.02 | -0.01 | 0.02 |
| C6 | -0.16 | -0.81 | 2.01 | 0.00 | 0.00 | 0.02 |
| O7 | -0.65 | -0.95 | 0.70 | 0.00 | -0.02 | -0.02 |
| C8 | -0.55 | -2.28 | 0.22 | -0.01 | 0.02 | -0.03 |
| C9 | -0.95 | -2.30 | -1.23 | -0.02 | 0.00 | -0.01 |
| C10 | -2.29 | -1.64 | -1.65 | -0.01 | -0.03 | -0.01 |
| C11 | -1.58 | -1.12 | -2.92 | -0.01 | 0.00 | -0.01 |
| C12 | -0.22 | -1.35 | -2.22 | 0.00 | -0.01 | 0.00 |
| C13 | 1.91 | 1.90 | 2.01 | 1.12 | -1.06 | 3.28 |
| C14 | 2.75 | 2.67 | 1.22 | 0.14 | -0.05 | 0.24 |
| H15 | 2.99 | 3.69 | -0.66 | 0.00 | -0.01 | 0.03 |
| H16 | 0.74 | 3.05 | -1.48 | 0.00 | 0.00 | 0.01 |
| H17 | -0.75 | 1.67 | -0.07 | 0.00 | -0.01 | 0.01 |
| H18 | -1.29 | 0.97 | 2.30 | 0.01 | 0.00 | -0.01 |
| H19 | 0.03 | 0.75 | 3.45 | 0.00 | 0.01 | -0.04 |
| H20 | -0.75 | -1.43 | 2.70 | 0.01 | 0.01 | 0.00 |
| H21 | 0.88 | -1.15 | 2.05 | 0.00 | 0.00 | 0.01 |
| H22 | 0.49 | -2.63 | 0.33 | 0.01 | 0.00 | 0.01 |
| H23 | -1.19 | -2.94 | 0.81 | 0.00 | 0.00 | 0.01 |
| H24 | -0.90 | -3.33 | -1.59 | 0.00 | 0.00 | 0.00 |
| H25 | -2.53 | -0.83 | -0.97 | 0.00 | 0.01 | 0.00 |
| H26 | -3.15 | -2.29 | -1.78 | 0.02 | 0.01 | 0.01 |
| H27 | -1.71 | -1.80 | -3.76 | 0.00 | 0.00 | 0.01 |
| H28 | -1.81 | -0.11 | -3.25 | 0.00 | 0.01 | 0.00 |
| H29 | 0.11 | -0.46 | -1.70 | 0.01 | 0.02 | 0.01 |
| H30 | 0.59 | -1.76 | -2.81 | 0.00 | 0.00 | 0.00 |
| H31 | 2.30 | 1.51 | 3.19 | -1.25 | 1.21 | -3.73 |
| H32 | 3.73 | 2.95 | 1.59 | -0.01 | 0.00 | -0.02 |